# Conformers, computed (isolated molecules, atoms numbered as in the SMILES, hydrogens last, ±0.004 eV)

## CN(C)[C@@](C)(Cl)[P@](C)c1c[nH]c(C#C[C@@H]2NCC[C@H](NO)N2)n1

conformer: shape | ΔE (eV)
- 1: C1-N2-C4-C5 -173°; N2-C4-P7-C8 171°; C4-P7-C9-C10 -113°; C18-C19-N20-O21 -69°; C19-N20-O21-H46 125°; C14 on C15 equatorial; N20 on C19 equatorial | 0.000
- 2: C1-N2-C4-C5 -173°; N2-C4-P7-C8 174°; C4-P7-C9-C10 -110°; C18-C19-N20-O21 159°; C19-N20-O21-H46 103°; C14 on C15 equatorial; N20 on C19 equatorial | 0.029
- 3: C1-N2-C4-C5 176°; N2-C4-P7-C8 -99°; C4-P7-C9-C10 -112°; C18-C19-N20-O21 -70°; C19-N20-O21-H46 124°; C14 on C15 equatorial; N20 on C19 equatorial | 0.143
- 4: C1-N2-C4-C5 180°; N2-C4-P7-C8 170°; C4-P7-C9-C10 99°; C18-C19-N20-O21 55°; C19-N20-O21-H46 125°; C14 on C15 equatorial; N20 on C19 equatorial | 0.246
- 5: C1-N2-C4-C5 28°; N2-C4-P7-C8 175°; C4-P7-C9-C10 106°; C18-C19-N20-O21 -70°; C19-N20-O21-H46 123°; C14 on C15 equatorial; N20 on C19 equatorial | 0.261

## CN(C)[C@@](C)(N1CC[C@@H](CN)C1)n1nc2ccccc2c1F

- 1: C1-N2-C4-C5 57°; N2-C4-N6-C7 -175°; C8-C9-C10-N11 180°; C9-C10-N11-H39 -60°; N2-C4-N13-N14 149° | 0.000
- 2: C1-N2-C4-C5 57°; N2-C4-N6-C7 -175°; C8-C9-C10-N11 -64°; C9-C10-N11-H39 173°; N2-C4-N13-N14 149° | 0.005
- 3: C1-N2-C4-C5 -71°; N2-C4-N6-C7 58°; C8-C9-C10-N11 -73°; C9-C10-N11-H39 -177°; N2-C4-N13-N14 150° | 0.016
- 4: C1-N2-C4-C5 177°; N2-C4-N6-C7 -53°; C8-C9-C10-N11 -179°; C9-C10-N11-H39 175°; N2-C4-N13-N14 92° | 0.022
- 5: C1-N2-C4-C5 178°; N2-C4-N6-C7 -54°; C8-C9-C10-N11 -65°; C9-C10-N11-H39 67°; N2-C4-N13-N14 93° | 0.024

## CN(C)[C@@](C)(N1CC[C@H](CN)C1)n1nc2ccccc2c1F

- 1: C1-N2-C4-C5 57°; N2-C4-N6-C7 58°; C8-C9-C10-N11 63°; C9-C10-N11-H39 178°; N2-C4-N13-N14 148° | 0.000
- 2: C1-N2-C4-C5 -70°; N2-C4-N6-C7 -173°; C8-C9-C10-N11 180°; C9-C10-N11-H39 60°; N2-C4-N13-N14 150° | 0.008
- 3: C1-N2-C4-C5 57°; N2-C4-N6-C7 58°; C8-C9-C10-N11 173°; C9-C10-N11-H39 65°; N2-C4-N13-N14 149° | 0.012
- 4: C1-N2-C4-C5 -70°; N2-C4-N6-C7 -176°; C8-C9-C10-N11 -59°; C9-C10-N11-H39 166°; N2-C4-N13-N14 149° | 0.024
- 5: C1-N2-C4-C5 49°; N2-C4-N6-C7 -54°; C8-C9-C10-N11 -58°; C9-C10-N11-H39 -78°; N2-C4-N13-N14 90° | 0.043

## CN(C)[C@@](/C=N\O)(Cc1c[nH]nn1)NOC(F)F

- 1: C1-N2-C4-C5 31°; N2-C4-C5-N6 64°; C5-N6-O7-H26 -178°; N2-C4-C8-C9 -174°; C4-C8-C9-C10 131°; hydrogen bond N14-H···N13 2.13 Å | 0.000
- 2: C1-N2-C4-C5 61°; N2-C4-C5-N6 36°; C5-N6-O7-H26 -6°; N2-C4-C8-C9 -59°; C4-C8-C9-C10 -84°; hydrogen bond O7-H···N2 1.82 Å | 0.014
- 3: C1-N2-C4-C5 -179°; N2-C4-C5-N6 89°; C5-N6-O7-H26 -178°; N2-C4-C8-C9 -171°; C4-C8-C9-C10 124°; hydrogen bond N14-H···N13 2.08 Å | 0.020
- 4: C1-N2-C4-C5 -79°; N2-C4-C5-N6 82°; C5-N6-O7-H26 178°; N2-C4-C8-C9 51°; C4-C8-C9-C10 -131°; hydrogen bond N14-H···N13 2.06 Å | 0.038
- 5: C1-N2-C4-C5 -178°; N2-C4-C5-N6 48°; C5-N6-O7-H26 -15°; N2-C4-C8-C9 -172°; C4-C8-C9-C10 79°; hydrogen bond O7-H···N2 1.83 Å | 0.043